Calculated deprotonation enthalpies (gas phase, 298.15 K, ±2 kJ/mol)

CNC(N)c1ncn[nH]1

| ion formed | atom | deprotonation enthalpy (kJ/mol) |
| --- | --- | --- |
| CNC(N)c1ncn[n-]1 | N | 1430.8 |
| C[N-]C(N)c1ncn[nH]1 | N | 1553.7 |
| CNC([NH-])c1ncn[nH]1 | N | 1563.1 |

COc1cc2cccc(N)c2[nH]1

| ion formed | atom | deprotonation enthalpy (kJ/mol) |
| --- | --- | --- |
| COc1cc2cccc(N)c2[n-]1 | N | 1434.9 |
| COc1cc2cccc([NH-])c2[nH]1 | N | 1519.0 |

COC(=O)CC(=O)OCCN

| ion formed | atom | deprotonation enthalpy (kJ/mol) |
| --- | --- | --- |
| COC(=O)[CH-]C(=O)OCCN | C | 1441.7 |
| COC(=O)CC(=O)OCC[NH-] | N | 1627.7 |

CCc1cc(S)n[nH]1

| ion formed | atom | deprotonation enthalpy (kJ/mol) |
| --- | --- | --- |
| CCc1cc([S-])n[nH]1 | S | 1448.6 |
| CCc1cc(S)n[n-]1 | N | 1452.5 |

CC(=O)OCN(C)C(=O)CC(F)(F)F

| ion formed | atom | deprotonation enthalpy (kJ/mol) |
| --- | --- | --- |
| CC(=O)OCN(C)C(=O)[CH-]C(F)(F)F | C | 1458.6 |
| [CH2-]C(=O)OCN(C)C(=O)CC(F)(F)F | C | 1485.7 |